Enthalpies of isomers of C8H10F2N2O3S (computed, isolated molecules, 298.15 K, ±0.3 kcal/mol)

isomer: enthalpy above the lowest of these (kcal/mol)
- CC(=O)[C@H]1C(F)(F)N[C@H]2SCC[C@]21[N+](=O)[O-]: 0.0
- CC(=O)[C@H]1C(F)(F)N[C@@H]2SCC[C@]12[N+](=O)[O-]: 0.0
- CC(=O)[C@H]1C(F)(F)N[C@H]2SCC[C@@]21[N+](=O)[O-]: 14.3
- CC(=O)[C@H]1C(F)(F)N[C@@H]2SCC[C@@]12[N+](=O)[O-]: 16.0